Bonds broken and formed (computed, isolated molecules, 298.15 K, bond dissociation enthalpies in kcal/mol, ±0.5 kcal/mol):

Cc1cc(N(C)C)n[nH]1 + hydrogen ([H][H]) → methane (C) + CN(C)c1cc[nH]n1; broken C-C in Cc1cc(N(C)C)n[nH]1 110.6, H-H in hydrogen ([H][H]) 104.1; formed C-H in methane (C) 104.7, C-H in CN(C)c1cc[nH]n1 118.9; ΔH 214.7 - 223.6 = -8.9 kcal/mol